**Computed enthalpies of isomers (isolated molecules, 298.15 K)**

**C8H16N2O3Si (±1 kJ/mol)**

isomer	relative enthalpy (kJ/mol)
CC(=O)N/C=N\OC(=O)C[Si](C)(C)C	0.0
CC(=O)N/C=N/OC(=O)C[Si](C)(C)C	12.2

**C5H4FNO3 (±1.9 kJ/mol)**

isomer	relative enthalpy (kJ/mol)
CC(=O)Oc1coc(F)n1	0.0
COC(=O)c1cc(F)on1	119.8
CC(=O)Oc1nc(F)co1	10.7
COC(=O)c1cc(F)no1	119.0
COC(=O)c1coc(F)n1	8.4
COC(=O)c1ocnc1F	18.0
COC(=O)c1nc(F)co1	29.2
CC(=O)Oc1cc(F)on1	109.2

**C11H10N2S (±1 kJ/mol)**

isomer	relative enthalpy (kJ/mol)
C=C[C@H](C#N)S/C=C\c1ccncc1	3.6
C=C[C@H](C#N)S/C=C/c1ccncc1	0.0

**C11H14OS (±2 kJ/mol)**

isomer	relative enthalpy (kJ/mol)
CCOC(=S)Cc1ccc(C)cc1	48.4
CCC(=S)OCCc1ccccc1	58.7
CCC(=O)SCCc1ccccc1	1.4
CCSC(=O)CCc1ccccc1	0.0
CCCSC(=O)Cc1ccccc1	4.7
CSC[C@H](C=O)c1ccc(C)cc1	53.3

**C3H2F2N2O (±1.5 kJ/mol)**

isomer	relative enthalpy (kJ/mol)
FC(F)c1nnco1	0.0
FC(F)c1cnon1	128.8
FC(F)c1ncno1	30.3
FC(F)c1ncon1	25.3

**C11H14N5O5PS (±1.4 kJ/mol)**

isomer	relative enthalpy (kJ/mol)
C[P@](CS(N)(=O)=O)[C@H](Oc1ccc2nc(O)nnc2c1)C(N)=O	1.9
C[P@](CS(N)(=O)=O)[C@@H](Oc1ccc2nc(O)nnc2c1)C(N)=O	0.0

**C12H10ClF (±1 kJ/mol)**

isomer	relative enthalpy (kJ/mol)
F/C=C/C=C\C=C/c1ccc(Cl)cc1	15.8
F/C=C/C=C/C=C/c1ccc(Cl)cc1	0.0
F/C=C/C=C\C=C\c1ccc(Cl)cc1	5.4
F/C=C/C=C/C=C\c1ccc(Cl)cc1	10.0

**C12H14O3 (±1 kJ/mol)**

isomer	relative enthalpy (kJ/mol)
CO[C@H](O)/C=C\C(=O)c1ccc(C)cc1	0.4
CO[C@H](O)/C=C/C(=O)c1ccc(C)cc1	0.0